**Computed conformers (isolated molecules, atoms numbered as in the SMILES, hydrogens last, machine-learned potential, ±0.4 kJ/mol)**

CP(C)[C@H]1CC[C@@H]2CCC[C@H]2N1:

{"conformer": "1", "shape": "C1-P2-C4-C5 -73°; P2 on C4 equatorial; C8 on C7 equatorial; C10 on C11 equatorial", "energy_above_the_lowest_kj_per_mol": 0.00}
{"conformer": "2", "shape": "C1-P2-C4-C5 62°; P2 on C4 equatorial; C8 on C7 equatorial; C10 on C11 equatorial", "energy_above_the_lowest_kj_per_mol": 0.67}
{"conformer": "3", "shape": "C1-P2-C4-C5 175°; P2 on C4 equatorial; C8 on C7 equatorial; C10 on C11 equatorial", "energy_above_the_lowest_kj_per_mol": 1.97}
{"conformer": "4", "shape": "C1-P2-C4-C5 -64°; P2 on C4 equatorial; C8 on C7 equatorial; C10 on C11 equatorial", "energy_above_the_lowest_kj_per_mol": 12.02}
{"conformer": "5", "shape": "C1-P2-C4-C5 68°", "energy_above_the_lowest_kj_per_mol": 25.61}

C=C[C@@H]1CC[C@H](CCl)CC1:

{"conformer": "1", "shape": "C1-C2-C3-C4 -119°; C5-C6-C7-Cl8 64°; C2 on C3 equatorial; C7 on C6 axial", "energy_above_the_lowest_kj_per_mol": 0.00}
{"conformer": "2", "shape": "C1-C2-C3-C4 135°; C5-C6-C7-Cl8 64°; C2 on C3 axial; C7 on C6 equatorial", "energy_above_the_lowest_kj_per_mol": 0.28}
{"conformer": "3", "shape": "C1-C2-C3-C4 -8°; C5-C6-C7-Cl8 65°; C2 on C3 axial; C7 on C6 equatorial", "energy_above_the_lowest_kj_per_mol": 0.40}
{"conformer": "4", "shape": "C1-C2-C3-C4 -118°; C5-C6-C7-Cl8 -62°; C2 on C3 axial; C7 on C6 equatorial", "energy_above_the_lowest_kj_per_mol": 1.25}
{"conformer": "5", "shape": "C1-C2-C3-C4 5°; C5-C6-C7-Cl8 65°; C2 on C3 equatorial; C7 on C6 axial", "energy_above_the_lowest_kj_per_mol": 1.28}

O=C(/C=C/[C@H]1CO1)OCC(F)F:

{"conformer": "1", "shape": "O1-C2-C3-C4 -1°; C3-C4-C5-C6 -68°; O1-C2-O8-C9 1°; C2-O8-C9-C10 -79°; O8-C9-C10-F11 -179°", "energy_above_the_lowest_kj_per_mol": 0.00}
{"conformer": "2", "shape": "O1-C2-C3-C4 2°; C3-C4-C5-C6 150°; O1-C2-O8-C9 0°; C2-O8-C9-C10 -178°; O8-C9-C10-F11 -68°", "energy_above_the_lowest_kj_per_mol": 1.57}
{"conformer": "3", "shape": "O1-C2-C3-C4 0°; C3-C4-C5-C6 -68°; O1-C2-O8-C9 -1°; C2-O8-C9-C10 -180°; O8-C9-C10-F11 67°", "energy_above_the_lowest_kj_per_mol": 1.82}
{"conformer": "4", "shape": "O1-C2-C3-C4 0°; C3-C4-C5-C6 -69°; O1-C2-O8-C9 1°; C2-O8-C9-C10 179°; O8-C9-C10-F11 174°", "energy_above_the_lowest_kj_per_mol": 2.13}
{"conformer": "5", "shape": "O1-C2-C3-C4 177°; C3-C4-C5-C6 -69°; O1-C2-O8-C9 1°; C2-O8-C9-C10 -79°; O8-C9-C10-F11 -179°", "energy_above_the_lowest_kj_per_mol": 2.55}

CCCOC(=O)[C@H](N)CO:

{"conformer": "1", "shape": "C1-C2-C3-O4 177°; C2-C3-O4-C5 81°; C3-O4-C5-O6 2°; O4-C5-C7-N8 -168°; C5-C7-N8-H19 83°; hydrogen bond O10-H···N8 2.21 Å", "energy_above_the_lowest_kj_per_mol": 0.00}
{"conformer": "2", "shape": "C1-C2-C3-O4 -179°; C2-C3-O4-C5 178°; C3-O4-C5-O6 1°; O4-C5-C7-N8 -168°; C5-C7-N8-H19 -34°; hydrogen bond O10-H···N8 2.21 Å", "energy_above_the_lowest_kj_per_mol": 0.44}
{"conformer": "3", "shape": "C1-C2-C3-O4 -59°; C2-C3-O4-C5 -82°; C3-O4-C5-O6 1°; O4-C5-C7-N8 173°; C5-C7-N8-H19 143°; hydrogen bond O10-H···N8 2.25 Å", "energy_above_the_lowest_kj_per_mol": 2.52}
{"conformer": "4", "shape": "C1-C2-C3-O4 -64°; C2-C3-O4-C5 177°; C3-O4-C5-O6 0°; O4-C5-C7-N8 -62°; C5-C7-N8-H19 -59°; hydrogen bond O10-H···O6 2.15 Å", "energy_above_the_lowest_kj_per_mol": 7.47}
{"conformer": "5", "shape": "C1-C2-C3-O4 -59°; C2-C3-O4-C5 -82°; C3-O4-C5-O6 -1°; O4-C5-C7-N8 -63°; C5-C7-N8-H19 60°; hydrogen bond O10-H···O6 2.16 Å", "energy_above_the_lowest_kj_per_mol": 7.71}

CS[C@H]1[C@H](CN)S[C@](C=O)(NO)[C@](C)(F)[C@@H]1Cl:

{"conformer": "1", "shape": "C1-S2-C3-C4 -70°; C3-C4-C5-N6 -50°; C4-C5-N6-H25 69°; S7-C8-C9-O10 100°; S7-C8-N11-O12 159°; S2 on C3 equatorial; C5 on C4 equatorial; C9 on C8 axial; N11 on C8 equatorial; C14 on C13 equatorial; F15 on C13 axial; Cl17 on C16 equatorial", "energy_above_the_lowest_kj_per_mol": 0.00}
{"conformer": "2", "shape": "C1-S2-C3-C4 137°; C3-C4-C5-N6 -49°; C4-C5-N6-H25 68°; S7-C8-C9-O10 101°; S7-C8-N11-O12 160°; S2 on C3 equatorial; C5 on C4 equatorial; C9 on C8 axial; N11 on C8 equatorial; C14 on C13 equatorial; F15 on C13 axial; Cl17 on C16 equatorial", "energy_above_the_lowest_kj_per_mol": 2.74}
{"conformer": "3", "shape": "C1-S2-C3-C4 -68°; C3-C4-C5-N6 -50°; C4-C5-N6-H25 69°; S7-C8-C9-O10 96°; S7-C8-N11-O12 47°; S2 on C3 equatorial; C5 on C4 equatorial; C9 on C8 axial; N11 on C8 equatorial; C14 on C13 equatorial; F15 on C13 axial; Cl17 on C16 equatorial", "energy_above_the_lowest_kj_per_mol": 3.59}
{"conformer": "4", "shape": "C1-S2-C3-C4 124°; C3-C4-C5-N6 -176°; C4-C5-N6-H25 172°; S7-C8-C9-O10 101°; S7-C8-N11-O12 160°; S2 on C3 equatorial; C5 on C4 equatorial; C9 on C8 axial; N11 on C8 equatorial; C14 on C13 equatorial; F15 on C13 axial; Cl17 on C16 equatorial", "energy_above_the_lowest_kj_per_mol": 8.06}